**Computed electron affinities of radicals (isolated molecules, 298.15 K, ±0.03 eV)**

radical: anion | electron affinity (eV)
N#Cc1cccc2ccc(C[O])cc12: N#Cc1cccc2ccc(C[O-])cc12 | 2.488